## Computed acidities (isolated molecules, 298.15 K, ±2 kJ/mol)

### O=C1CCCCC1Cl

ion formed	atom	deprotonation enthalpy (kJ/mol)
O=C1CCCC[C-]1Cl	C	1500.5
O=C1[CH-]CCCC1Cl	C	1508.6

### NCC1CC(S)OC1=O

ion formed	atom	deprotonation enthalpy (kJ/mol)
NCC1CC([S-])OC1=O	S	1407.4
NC[C-]1CC(S)OC1=O	C	1511.9
[NH-]CC1CC(S)OC1=O	N	1596.5